Calculated geometry and vibrations (isolated molecules, Å, at the energy minimum)

**C#CC[C@H](Cl)CCOC, C7H11ClO**

Vibrational wavenumbers, cm⁻¹: 38, 78, 90, 100, 145, 205, 247, 276, 308, 336, 360, 394, 472, 572, 648, 661, 713, 848, 855, 947, 967, 1044, 1070, 1102, 1130, 1173, 1188, 1197, 1232, 1255, 1272, 1312, 1343, 1358, 1409, 1429, 1470, 1482, 1483, 1500, 1513, 1530, 2177, 2990, 2997, 3028, 3048, 3053, 3055, 3097, 3103, 3130, 3142, 3463
Zero-point energy: 104.4 kcal/mol
Entropy at 298.15 K (vibrations below 60 cm^-1 counted as 60): 431.3 J/(mol K)
Rotational constants (GHz): 1.526, 0.871, 0.613

20
C#CC[C@H](Cl)CCOC
H -1.8476 -2.5719 0.7790
H 1.1691 3.5334 -0.6000
C -0.8899 -0.8365 -0.0474
C 0.2515 3.1929 -0.1104
Cl -2.2635 -0.6532 -1.1952
C 0.9549 -2.6409 2.3300
C 0.1322 -2.5033 1.4605
C -0.8617 -2.2931 0.4096
H 0.1516 3.6926 0.8484
H -0.3843 1.3216 -1.7478
H -0.6426 -2.9336 -0.4461
O 0.2931 1.8071 0.1379
C 0.4294 1.0708 -1.0583
H -0.6012 3.4532 -0.7446
H 1.6763 -2.7700 3.0982
H 0.5570 -0.9898 -1.6187
H 1.3773 1.3211 -1.5487
C 0.4003 -0.4003 -0.7133
H -1.1189 -0.1820 0.7891
H 1.2169 -0.6181 -0.0223

**CSC[Si@](C)(COC(F)(F)F)[C@H]1Cc2c(ccnc2/C=N\O)CN1, C14H20F3N3O2SSi**

Vibrational wavenumbers, cm⁻¹: 14, 17, 21, 35, 41, 51, 65, 68, 71, 96, 114, 135, 149, 153, 161, 172, 179, 187, 191, 196, 214, 230, 268, 279, 302, 316, 358, 424, 439, 440, 444, 470, 482, 508, 526, 597, 600, 623, 623, 655, 667, 671, 695, 715, 737, 741, 772, 774, 790, 818, 829, 833, 844, 851, 861, 871, 881, 885, 893, 920, 946, 977, 981, 985, 997, 1013, 1058, 1070, 1090, 1102, 1118, 1154, 1164, 1193, 1203, 1212, 1218, 1241, 1257, 1265, 1284, 1290, 1295, 1306, 1313, 1348, 1349, 1355, 1362, 1374, 1388, 1434, 1439, 1461, 1464, 1474, 1477, 1479, 1488, 1488, 1499, 1505, 1571, 1609, 1635, 1647, 2994, 3018, 3019, 3025, 3032, 3040, 3042, 3070, 3075, 3084, 3099, 3116, 3119, 3133, 3146, 3179, 3195, 3208, 3271, 3471
Zero-point energy: 212.8 kcal/mol
Entropy at 298.15 K (vibrations below 60 cm^-1 counted as 60): 724.3 J/(mol K)
Rotational constants (GHz): 0.246, 0.108, 0.092

44
CSC[Si@](C)(COC(F)(F)F)[C@H]1Cc2c(ccnc2/C=N\O)CN1
H 1.3398 0.4832 -0.8460
F -3.7694 -3.1150 1.9163
C -2.5361 -2.2581 -0.4288
H -0.2760 -3.1518 -2.6149
C -2.9772 -3.9071 1.1846
C 1.1594 0.0558 0.1457
C 1.5803 1.0588 1.1953
H 0.5818 -3.1914 -1.0759
C 2.4148 2.8388 3.1116
F -3.7796 -4.5958 0.3652
H -2.3484 2.4102 -3.6936
C -1.7445 -0.1816 -2.4329
C -0.3113 -0.3426 0.2955
F -2.3824 -4.7614 1.9981
H -2.0624 -0.7644 -3.3014
H -0.8287 2.7445 -4.5475
H -2.6185 0.3301 -2.0225
C -1.4734 1.9603 -4.1578
H -1.3852 2.3946 1.8757
C 1.0628 2.6019 2.9612
N -1.1910 0.8070 0.5412
Si -1.0434 -1.3391 -1.1256
H 5.0224 2.1556 2.0586
H 0.3467 3.1149 3.5893
C -0.8462 1.4498 1.7985
C 0.6318 1.7037 1.9852
H -3.1008 -2.7790 -1.2043
C 3.9792 0.7823 0.5656
H -1.0730 1.4697 -0.2197
H -3.2018 -1.5575 0.0788
H 1.7828 -0.8375 0.2176
H -0.3990 -0.9882 1.1793
O 5.7780 1.7881 1.5398
H 3.6729 0.1034 -0.2162
H 1.0214 -1.9989 -2.3053
C 2.9374 1.3838 1.4025
C 0.1862 -2.5301 -1.8473
H -1.2017 0.8154 2.6152
S -0.5189 1.0381 -2.9410
H -1.7774 1.3074 -4.9731
H 2.7852 3.5279 3.8584
N 5.2605 0.9476 0.6012
O -2.0339 -3.2241 0.5265
N 3.3366 2.2508 2.3471